# Bond dissociation enthalpies of CC(=O)C=CC(O)C(C)=O, computed (isolated molecules, 298.15 K, ±2 kJ/mol)

{"bond": "C-C", "radicals_formed": "CC(=O)C=C[CH]O + acetyl radical (C[C]=O)", "bond_dissociation_enthalpy_kj_per_mol": 263}
{"bond": "C-H", "radicals_formed": "CC(=O)C=C[C](O)C(C)=O + hydrogen atom ([H])", "bond_dissociation_enthalpy_kj_per_mol": 279}
{"bond": "C-O", "radicals_formed": "CC(=O)[CH]C=CC(C)=O + hydroxyl radical ([OH])", "bond_dissociation_enthalpy_kj_per_mol": 326}
{"bond": "C-C", "radicals_formed": "[CH]=CC(C)=O + CC(=O)[CH]O", "bond_dissociation_enthalpy_kj_per_mol": 346}
{"bond": "C-C", "radicals_formed": "methyl radical ([CH3]) + CC(=O)C(O)C=C[C]=O", "bond_dissociation_enthalpy_kj_per_mol": 359}
{"bond": "C-C", "radicals_formed": "CC(=O)C=CC(O)[C]=O + methyl radical ([CH3])", "bond_dissociation_enthalpy_kj_per_mol": 371}
{"bond": "C-H", "radicals_formed": "[CH2]C(=O)C=CC(O)C(C)=O + hydrogen atom ([H])", "bond_dissociation_enthalpy_kj_per_mol": 401}
{"bond": "C-H", "radicals_formed": "[CH2]C(=O)C(O)C=CC(C)=O + hydrogen atom ([H])", "bond_dissociation_enthalpy_kj_per_mol": 403}
{"bond": "C-C", "radicals_formed": "acetyl radical (C[C]=O) + [CH]=CC(O)C(C)=O", "bond_dissociation_enthalpy_kj_per_mol": 405}
{"bond": "O-H", "radicals_formed": "CC(=O)C=CC([O])C(C)=O + hydrogen atom ([H])", "bond_dissociation_enthalpy_kj_per_mol": 453}
{"bond": "C-H", "radicals_formed": "CC(=O)[C]=CC(O)C(C)=O + hydrogen atom ([H])", "bond_dissociation_enthalpy_kj_per_mol": 456}
{"bond": "C-H", "radicals_formed": "CC(=O)C=[C]C(O)C(C)=O + hydrogen atom ([H])", "bond_dissociation_enthalpy_kj_per_mol": 458}